**Acidities, calculated (isolated molecules, 298.15 K, ±0.02 eV)**

C[Si](C)(C)C=NC(=O)CC1CCC1:

{"ion_formed": "C[Si](C)(C)C=NC(=O)[CH-]C1CCC1", "atom": "C", "deprotonation_enthalpy_ev": 15.441}

C[Si](C)(C)C=NC(=O)Cc1ccco1:

{"ion_formed": "C[Si](C)(C)C=NC(=O)[CH-]c1ccco1", "atom": "C", "deprotonation_enthalpy_ev": 14.878}

C[Si](C)(C)CC(=O)N=CCl:

{"ion_formed": "C[Si](C)(C)[CH-]C(=O)N=CCl", "atom": "C", "deprotonation_enthalpy_ev": 15.059}

C[Si](C)(C)CC(=O)N=CO:

{"ion_formed": "C[Si](C)(C)CC(=O)N=C[O-]", "atom": "O", "deprotonation_enthalpy_ev": 14.472}